# Enthalpies of isomers (calculated, gas phase, 298.15 K)

## C13H22N2O2S (±1.2 kJ/mol)

isomer: relative enthalpy (kJ/mol)
C[C@@H]1C[C@@H]2[C@@H](CC[C@H]2O[C@H]2CCS[C@H]2C(N)=O)N1: 0
C[C@@H]1C[C@@H]2[C@@H](CC[C@H]2O[C@@H]2CCS[C@@H]2C(N)=O)N1: 9
C[C@@H]1C[C@@H]2[C@H](CC[C@@H]2O[C@@H]2CCS[C@@H]2C(N)=O)N1: 47
C[C@@H]1C[C@@H]2[C@H](CC[C@H]2O[C@@H]2CCS[C@@H]2C(N)=O)N1: 53

## C9H11NO (±0.9 kJ/mol)

OC[N@@]1C[C@@H]1c1ccccc1: 0
OC[N@@]1C[C@H]1c1ccccc1: 12

## C18H27NOS (±4 kJ/mol)

CC(C)(CC(=O)c1cccs1)[C@@H]1C[C@@H]2CCCCN[C@@H]2C1: 0
ON[C@@H]1CCC[C@@H]2CCCC[C@H]2[C@H]1SCc1ccccc1: 103

## C9H19N3O3S (±1.1 kJ/mol)

NS(=O)(=O)[C@@H]1CC[C@@H]2CNCC[C@H](NO)[C@H]21: 0
NS(=O)(=O)[C@@H]1CC[C@H]2CNCC[C@H](NO)[C@@H]21: 21
NS(=O)(=O)[C@@H]1CC[C@H]2CNCC[C@@H](NO)[C@@H]21: 24
NS(=O)(=O)[C@@H]1CC[C@@H]2CNCC[C@H](NO)[C@@H]21: 41

## C12H11ClO (±1 kJ/mol)

C#CC/C=C/[C@@H](O)c1ccc(Cl)cc1: 0
C#CC/C=C\[C@@H](O)c1ccc(Cl)cc1: 8

## C9H14O2 (±0.9 kJ/mol)

CC[C@@H]1C[C@H](C2CC2)OC1=O: 0
CC[C@@H]1C[C@@H](C2CC2)OC1=O: 2

## C9H14O3 (±0.9 kJ/mol)

C=C[C@@H](O/C=C/COC)[C@@H]1CO1: 0
C=C[C@@H](O/C=C/COC)[C@H]1CO1: 1
C=C[C@@H](O/C=C\COC)[C@@H]1CO1: 1
C=C[C@@H](O/C=C\COC)[C@H]1CO1: 2

## C5H4BrNO2S (±1.9 kJ/mol)

CC(=O)Oc1csc(Br)n1: 0
CC(=O)Oc1nc(Br)cs1: 5
COC(=O)c1csc(Br)n1: 8
COC(=O)c1nc(Br)cs1: 9